## Computed reaction enthalpies from bond strengths (isolated molecules, 298.15 K, bond dissociation enthalpies in kcal/mol, ±0.4 kcal/mol)

C=CCCS + hydrogen sulfide, S -> C=CS + CCS
Broken: C-C in C=CCCS 99.9, S-H in hydrogen sulfide, S 90.9
Formed: C-S in C=CS 86.2, C-H in CCS 100.6
ΔH = 190.8 - 186.8 = 4.0 kcal/mol